Computed enthalpies of isomers (isolated molecules, 298.15 K):

C8H8N2O4 (±0.6 kcal/mol)

isomer: ΔH relative to the lowest isomer listed (kcal/mol)
O=C(O)c1cccc(NC[N+](=O)[O-])c1: 41.0
NC(=O)COc1cccc([N+](=O)[O-])c1: 52.0
COC(=O)c1ccnc(C(=O)OC)n1: 0.0
NC(=O)c1cccc(OC[N+](=O)[O-])c1: 52.0

C4H5NO3 (±0.4 kcal/mol)

NC(=O)/C=C/C(=O)O: 0.0
O=C/C=C/C[N+](=O)[O-]: 95.0
O=CC/C=C\[N+](=O)[O-]: 97.3
C=CC(=O)C[N+](=O)[O-]: 94.7
O=C(O)/N=C/C=C\O: 13.2

C5H6ClF3O2 (±0.5 kcal/mol)

FC(F)(F)O[C@@H]1COC[C@H]1Cl: 7.6
FC(F)(F)O[C@@H]1OCC[C@H]1Cl: 0.0

C11H19N (±0.2 kcal/mol)

C1CC[C@@H]2C[C@@H]3NCC[C@]23CC1: 5.0
C1CC[C@@H]2C[C@@H]3NCC[C@@]23CC1: 29.6
C1CC[C@@H]2C[C@H]3NCC[C@]23CC1: 47.1
C1CC[C@@H]2C[C@H]3NCC[C@@]23CC1: 0.0